## Enthalpies of isomers of C4H11NO3Si (computed, isolated molecules, 298.15 K, machine-learned potential, ±0.018 eV)

isomer               enthalpy above the lowest of these (eV)
CN(C)CO[SiH2]C(=O)O  0.000
COC(=O)CO[SiH2]CN    0.125